Computed conformers (gas phase, atoms numbered as in the SMILES, hydrogens last, machine-learned potential, ±0.4 kJ/mol):

COCC[C@@](O)(OC)c1ccc(Cl)cc1

conformer: shape | energy above the lowest (kJ/mol)
1: C1-O2-C3-C4 77°; O2-C3-C4-C5 61°; C3-C4-C5-O6 -61°; C4-C5-O6-H23 40°; C4-C5-O7-C8 -176°; hydrogen bond O6-H···O2 1.88 Å | 0.0
2: C1-O2-C3-C4 174°; O2-C3-C4-C5 -71°; C3-C4-C5-O6 55°; C4-C5-O6-H23 -8°; C4-C5-O7-C8 -175°; hydrogen bond O6-H···O2 1.89 Å | 3.8
3: C1-O2-C3-C4 173°; O2-C3-C4-C5 -62°; C3-C4-C5-O6 68°; C4-C5-O6-H23 -31°; C4-C5-O7-C8 -62°; hydrogen bond O6-H···O2 1.88 Å | 11.7
4: C1-O2-C3-C4 -173°; O2-C3-C4-C5 84°; C3-C4-C5-O6 64°; C4-C5-O6-H23 57°; C4-C5-O7-C8 180° | 14.3

COCC[C@@](O)(OC)c1ccc(F)cc1

1: C1-O2-C3-C4 -176°; O2-C3-C4-C5 62°; C3-C4-C5-O6 -66°; C4-C5-O6-H23 38°; C4-C5-O7-C8 -177°; hydrogen bond O6-H···O2 1.87 Å | 0.0
2: C1-O2-C3-C4 173°; O2-C3-C4-C5 -64°; C3-C4-C5-O6 67°; C4-C5-O6-H23 -29°; C4-C5-O7-C8 -62°; hydrogen bond O6-H···O2 1.88 Å | 17.3
3: C1-O2-C3-C4 -171°; O2-C3-C4-C5 85°; C3-C4-C5-O6 65°; C4-C5-O6-H23 57°; C4-C5-O7-C8 179° | 19.9
4: C1-O2-C3-C4 80°; O2-C3-C4-C5 -178°; C3-C4-C5-O6 63°; C4-C5-O6-H23 56°; C4-C5-O7-C8 180° | 23.4